## Reaction enthalpies from bond strengths, calculated (gas phase, 298.15 K, bond dissociation enthalpies in kJ/mol, from a machine-learned potential, ±2 kJ/mol)

CSC1C=CCC=C1 + O -> CSC1C=CC(O)C=C1 + [H][H]; broken C-H in CSC1C=CCC=C1 313, O-H in O 496; formed C-O in CSC1C=CC(O)C=C1 293, H-H in [H][H] 435; ΔH 809 - 728 = 81 kJ/mol